# Calculated electron affinities of radicals (isolated molecules, 298.15 K, from a machine-learned potential, ±0.02 eV)

radical,anion,electron affinity (eV)
[NH]S(=O)(=O)c1cocn1,[NH-]S(=O)(=O)c1cocn1,3.539
[NH]S(=O)(=O)c1csnn1,[NH-]S(=O)(=O)c1csnn1,3.819
[NH]S(=O)(=O)c1ncco1,[NH-]S(=O)(=O)c1ncco1,3.722